# Reaction thermochemistry, computed (gas phase, 298.15 K, machine-learned potential, ±0.03 eV)

| reaction | type | heat of reaction (eV) |
| --- | --- | --- |
| C1=CCCCC1 + Cl -> ClC1CCCCC1 | addition of hydrogen chloride to the C=C bond | -0.723 |
| C1=CCCCC1 + ClCl -> ClC1C=CCCC1 + Cl | chlorination of a saturated carbon | -1.366 |
| C1=CCCCC1 + O -> OC1CCCCC1 | addition of water to the C=C bond | -0.464 |
| C1=CCCCC1 + BrBr -> BrC1CCCCC1Br | addition of bromine to the C=C bond | -1.363 |
| C1=CCCCC1 + ClCl -> ClC1CC=CCC1 + Cl | chlorination of a saturated carbon | -1.396 |
| C1=CCCCC1 + [H][H] -> C1CCCCC1 | hydrogenation of the C=C bond | -1.222 |
| C1=CCCCC1 + Br -> BrC1CCCCC1 | addition of hydrogen bromide to the C=C bond | -0.804 |
| C=C(C)C1C=CCCC1CC#N + O -> C=C(C)C1C=CCCC1CC(N)=O | addition of water to the C≡N bond | -0.721 |
| C=C(C)C1C=CCCC1CC#N + O -> C=C(C)C1CC(O)CCC1CC#N | addition of water to the C=C bond | -0.442 |
| C=C(C)C1C=CCCC1CC#N + [H][H] -> CC(C)C1C=CCCC1CC#N | hydrogenation of the C=C bond | -1.137 |
| C=C(C)C1C=CCCC1CC#N + C -> C=CC + CC1C=CCCC1CC#N | exchange of groups with methane | 0.277 |
| C=C(C)C1C=CCCC1CC#N + ClCl -> C=C(C)C1(Cl)C=CCCC1CC#N + Cl | chlorination of a saturated carbon | -1.282 |
| C=C(C)C1C=CCCC1CC#N + Cl -> C=C(C)C1C(Cl)CCCC1CC#N | addition of hydrogen chloride to the C=C bond | -0.649 |
| C=C(C)C1C=CCCC1CC#N + C -> C=C(C)C1C=CCCC1C + CC#N | exchange of groups with methane | 0.131 |
| C=C(C)C1C=CCCC1CC#N + ClCl -> C=C(C)C1C=CCCC1(Cl)CC#N + Cl | chlorination of a saturated carbon | -1.254 |
| C=C(C)C1C=CCCC1F + O -> CC(C)(O)C1C=CCCC1F | addition of water to the C=C bond | -0.541 |
| C=C(C)C1C=CCCC1F + Br -> C=C(C)C1C(F)CCCC1Br | addition of hydrogen bromide to the C=C bond | -0.714 |
| C=C(C)C1C=CCCC1F + [H][H] -> CC(C)C1C=CCCC1F | hydrogenation of the C=C bond | -1.214 |
| C=C(C)C1C=CCCC1F + O -> CC(CO)C1C=CCCC1F | addition of water to the C=C bond | -0.246 |
| C=C(C)C1C=CCCC1F + Cl -> C=C(C)C1CC(Cl)CCC1F | addition of hydrogen chloride to the C=C bond | -0.690 |
| C=C(C)C1C=CCCC1F + BrBr -> C=C(C)C1C(F)CCC(Br)C1Br | addition of bromine to the C=C bond | -1.218 |
| C=C(C)C1C=CCCC1F + ClCl -> C=C(C)C1C=CCCC1(F)Cl + Cl | chlorination of a saturated carbon | -1.390 |
| C=C(C)C1C=CCCC1F + Cl -> C=C(C)C1C(F)CCCC1Cl | addition of hydrogen chloride to the C=C bond | -0.663 |
| C=C(C)C1CCC=CC1C(C)C + C -> C=C(C)C1CCC=CC1CC + CC | exchange of groups with methane | 0.159 |
| C=C(C)C1CCC=CC1C(C)C + C=CC=C -> CC(C)C1C=CCCC1C1(C)CC=CCC1 | Diels-Alder reaction with 1,3-butadiene | -1.423 |
| C=C(C)C1CCC=CC1C(C)C + Cl -> CC(C)C1C=CCCC1C(C)(C)Cl | addition of hydrogen chloride to the C=C bond | -0.593 |
| C=C(C)C1CCC=CC1C(C)C + BrBr -> C=C(C)C1CCC(Br)C(Br)C1C(C)C | addition of bromine to the C=C bond | -1.122 |
| C=C(C)C1CCC=CC1C(C)C + O -> C=C(C)C1CCC(O)CC1C(C)C | addition of water to the C=C bond | -0.404 |
| C=C(C)C1CCC=CC1C(C)C + O -> CC(C)C1C=CCCC1C(C)CO | addition of water to the C=C bond | -0.148 |
| C=C(C)C1CCC=CC1C(C)C + Br -> C=C(C)C1CCC(Br)CC1C(C)C | addition of hydrogen bromide to the C=C bond | -0.789 |
| C=C(C)C1CCC=CC1C(C)C + [H][H] -> CC(C)C1C=CCCC1C(C)C | hydrogenation of the C=C bond | -1.120 |